Reaction enthalpies from bond strengths (calculated, gas phase, 298.15 K, bond dissociation enthalpies in kJ/mol, ±1.8 kJ/mol)

CC(=O)CC=[N+]=[N-] + OO → [N-]=[N+]=CCO + CC(=O)O: ΔH -298.3 kJ/mol
  broken: C-C in CC(=O)CC=[N+]=[N-] 270.3, O-O in OO 209.5
  formed: C-O in [N-]=[N+]=CCO 320.6, C-O in CC(=O)O 457.5

CC(C)C=[N+]=[N-] + ClCl → CCl + CC(Cl)C=[N+]=[N-]: ΔH -93.7 kJ/mol
  broken: C-C in CC(C)C=[N+]=[N-] 262.4, Cl-Cl in ClCl 242.0
  formed: C-Cl in CCl 349.7, C-Cl in CC(Cl)C=[N+]=[N-] 248.4

CP(C)C=[N+]=[N-] + [H][H] → CPC + C=[N+]=[N-]: ΔH 3.8 kJ/mol
  broken: P-C in CP(C)C=[N+]=[N-] 315.2, H-H in [H][H] 435.4
  formed: P-H in CPC 335.3, C-H in C=[N+]=[N-] 411.5

N#CC=[N+]=[N-] + [H][H] → C#N + C=[N+]=[N-]: ΔH -16.8 kJ/mol
  broken: C-C in N#CC=[N+]=[N-] 487.6, H-H in [H][H] 435.4
  formed: C-H in C#N 528.3, C-H in C=[N+]=[N-] 411.5